Geometry, computed (isolated molecules, Å, at the energy minimum):

24
C10H10O4
H 0.4039 -4.6812 1.3307
O 1.8170 -3.1995 1.2609
H -2.0673 4.8204 -1.7356
H 2.3166 -0.8552 1.7849
C 0.7940 0.2205 0.8756
C -2.1238 1.7520 -0.2938
H 0.7675 -4.3211 -0.8220
C -0.7587 1.4988 -0.2982
H 0.3567 4.3305 -1.7518
H 2.1273 -5.1725 1.4532
C -0.3387 3.6152 -1.3364
C 1.4119 -4.5400 0.9421
C -2.5905 2.9512 -0.8138
H 1.1987 2.1837 -0.8632
C 1.4176 -0.9217 1.1939
C -1.7003 3.8885 -1.3315
O -0.0176 -2.5272 0.1477
H -3.6516 3.1547 -0.8120
C 0.1433 2.4128 -0.8260
H -2.7931 1.0086 0.1133
O -0.3622 0.2716 0.1948
O 1.4896 -4.8073 -0.4103
H 1.1931 1.1750 1.1977
C 0.9666 -2.2578 0.7998
SMILES: O=C(/C=C\Oc1ccccc1)OCO

16
C7H5ClN2S
Cl -2.7687 -2.7933 0.7216
C -0.9698 -1.1012 1.8140
H 2.9246 2.9994 -0.9850
C -1.1675 -1.1052 -0.6247
H 0.4624 0.2454 2.6932
H -1.3097 -1.5110 2.7531
H 0.2647 0.4689 -2.6377
H -1.6263 -1.4885 -1.5235
S 2.3337 2.4512 -2.0509
C -0.1795 -0.1285 -0.6293
N 1.3674 1.3293 0.2366
C 0.4141 0.3659 0.5428
C -1.5415 -1.5725 0.6251
N 0.4384 0.5602 -1.6541
C 0.0144 -0.1257 1.7833
C 1.3432 1.4056 -1.0647
SMILES: Sc1nc2ccc(Cl)cc2[nH]1

18
C5H9NO3
N -0.4974 1.1173 0.0566
H -1.0795 1.3169 -0.7383
C -1.6257 3.0284 0.9770
H 1.2031 -3.7803 -0.8242
H 0.3653 2.4702 1.4158
C 0.3889 0.0975 0.0255
C 0.5606 -2.9159 -0.6600
O 0.3252 -0.5474 -1.1547
H -0.8464 1.4182 2.1063
H -0.4083 -3.1146 -1.1141
C 1.1921 -1.6879 -1.2723
O 1.1350 -0.1864 0.9373
H 1.3358 -1.8047 -2.3429
H -1.7625 3.7337 1.8119
O -2.2769 3.1223 -0.0347
H 2.1436 -1.4569 -0.7998
H 0.4321 -2.7817 0.4115
C -0.5851 1.9715 1.1990
SMILES: CCOC(=O)NCC=O